Computed tautomeric equilibria (gas phase, 298.15 K, ±1.4 to 4 kJ/mol)

| tautomer A | tautomer B | ΔH (A to B) (kJ/mol) | ΔG (A to B) (kJ/mol) | B at equilibrium (%) |
| --- | --- | --- | --- | --- |
| O=C(Nc1ccnnc1)Nc1cccc2ccccc12 | O=C(N=c1cc[nH]nc1)Nc1cccc2ccccc12 | 22 | 22 | <1 |
| O=C(Nc1ccnnc1)Nc1cccc2ccccc12 | OC(=Nc1cccc2ccccc12)Nc1ccnnc1 | 50 | 51 | <1 |
| O=C(Nc1ccnnc1)Nc1cccc2ccccc12 | OC(=Nc1ccnnc1)Nc1cccc2ccccc12 | 62 | 63 | <1 |
| O=C(Nc1ccnnc1)Nc1cccc2ccccc12 | OC(=Nc1cccc2ccccc12)N=c1cc[nH]nc1 | 76 | 79 | <1 |
| CC(=O)CC=NC(C)=O | C=C(O)N=CCC(C)=O | 63 | 68 | <1 |
| CC(=O)CC=NC(C)=O | CC(=O)C=CN=C(C)O | 8 | 10 | 2 |
| CC(=O)CC=NC(C)=O | C=C(O)CC=NC(C)=O | 37 | 45 | <1 |
| CC(=O)CC=NC(C)=O | C=C(O)C=CNC(C)=O | -3 | 2 | 30 |
| COc1cccc(OC[N+](=O)[O-])c1 | COc1cccc(OC=[N+]([O-])O)c1 | 64 | 62 | <1 |
| NCCC(=S)[N+](=O)[O-] | NCC=C(S)[N+](=O)[O-] | -6 | -7 | 95 |
| CC(=O)NCC#N | C=C(O)NCC#N | 99 | 104 | <1 |
| CC(=O)NCC#N | CC(O)=NCC#N | 48 | 51 | <1 |
| Nc1cnccc1[N+](=O)[O-] | N=C1C=NC=CC1=[N+]([O-])O | 117 | 117 | <1 |
| Nc1cnccc1[N+](=O)[O-] | N=C1C=NC=CC1[N+](=O)[O-] | 138 | 135 | <1 |
| Cn1cnc(C(N)=O)n1 | Cn1cnc(C(=N)O)n1 | 49 | 52 | <1 |
| O=C1CC(F)CN1c1ccccc1 | OC1=CC(F)CN1c1ccccc1 | 105 | 103 | <1 |